Calculated reaction enthalpies from bond strengths (isolated molecules, 298.15 K, bond dissociation enthalpies in kcal/mol, ±0.6 kcal/mol):

O=CC1CCCC(C(F)(F)F)N1 + ClCl → Cl + O=CC1NC(C(F)(F)F)CCC1Cl; broken H-C in O=CC1CCCC(C(F)(F)F)N1 100.1, Cl-Cl in ClCl 57.8; formed H-Cl in Cl 103.0, C-Cl in O=CC1NC(C(F)(F)F)CCC1Cl 85.1; ΔH 157.9 - 188.1 = -30.2 kcal/mol